# Calculated enthalpies of isomers (isolated molecules, 298.15 K)

## C7H12O2 (±1.7 kJ/mol)

isomer	relative enthalpy (kJ/mol)
COC/C=C(\C)[C@@H]1CO1	250
CC(=O)/C=C(/C)CCO	63
COC/C(C)=C\C(C)=O	116
COC/C(C)=C/[C@@H]1CO1	244
CO/C=C(/C)CC(C)=O	108
CC/C(C)=C/CC(=O)O	0

## C11H14O (±0.9 kJ/mol)

isomer	relative enthalpy (kJ/mol)
C=CC/C=C/C=C/C=C/C(C)=O	0
C=CC/C=C/C=C\C=C/C(C)=O	17
C=CC/C=C/C=C/C=C\C(C)=O	7
C=CC/C=C/C=C\C=C\C(C)=O	7

## C14H16N6O2S2 (±1.4 kJ/mol)

isomer	relative enthalpy (kJ/mol)
O=S(=O)([C@@H]1CCc2[nH]ccc2C1)[C@@H](Cc1ncn[nH]1)c1nncs1	0
O=S(=O)([C@@H]1CCc2[nH]ccc2C1)[C@H](Cc1ncn[nH]1)c1nncs1	4

## C7H11N3S (±2 kJ/mol)

isomer	relative enthalpy (kJ/mol)
CSc1ncc(N(C)C)cn1	68
CSc1nccc(N(C)C)n1	16
CN(C)c1cc(N)nc(S)c1	0
CSc1cnc(N(C)C)cn1	61
CSc1cnc(N(C)C)nc1	30